# Geometry (calculated, gas phase, Å, at the energy minimum)

37
C16H19NO
C -0.6280 0.9014 -2.7129
C 1.4508 -2.9058 -0.5405
C -0.0145 1.2263 -0.4253
H -0.8112 1.4482 -3.6273
H 0.9526 1.4380 2.1251
C 0.6234 3.5592 0.3199
H -1.3835 -2.8924 2.0778
C 1.1233 -1.7071 0.1057
H 0.5388 3.8936 -0.7126
C -1.0027 -5.2712 0.9421
C -0.7399 -0.4264 -2.6622
H -2.4156 1.9383 0.5898
H -0.1685 2.6683 2.7109
C 1.4062 0.7434 -0.4491
C -0.2856 2.3596 0.5840
H -0.5539 -1.0168 -1.7797
H -1.9408 3.2172 -0.5322
H -0.7115 0.4095 -0.2216
H 1.0055 -4.9908 -0.7909
H 2.1190 1.4975 -0.7614
C -0.0506 1.8476 2.0030
O -0.3040 1.7669 -1.7210
C 0.7557 -4.0739 -0.2775
C -0.2793 -4.0656 0.6607
C 1.8775 -0.4942 -0.2468
H -1.9846 3.5354 1.2061
N -1.5875 -6.2449 1.1695
H 2.9353 -0.6537 -0.4249
H -1.0321 -0.9411 -3.5635
C -1.7457 2.7885 0.4482
H 1.6680 3.3266 0.5272
H 2.2490 -2.9118 -1.2702
H -0.7778 1.0796 2.2720
C -0.5987 -2.8876 1.3354
H -0.1256 -0.8235 1.6109
H 0.3341 4.3839 0.9717
C 0.1021 -1.7222 1.0595

Structure: C=CO[C@@H](/C=C\c1ccc(C#N)cc1)C(C)(C)C

22
C9H7F3O2S
C 2.6408 -0.8337 -2.2893
H -3.8165 -0.8961 1.3605
C -2.9357 1.6986 3.2604
C -1.2305 -0.3215 0.4066
F 4.7034 -0.7183 -3.3482
H -4.7913 0.5969 3.3030
C -3.2914 -0.0726 1.8210
H 2.8085 -1.8792 -2.0399
C 0.0045 0.0447 0.0301
H 0.5376 0.8690 0.4829
S -1.4763 1.6437 2.3708
F 3.8327 1.1533 -2.7209
F 4.6589 -0.1909 -1.2568
H -1.6861 -1.1623 -0.1045
C -3.8149 0.7291 2.8651
O 1.9148 -0.1723 -1.2690
H -3.0696 2.4426 4.0271
C 0.6852 -0.6936 -1.0403
C -2.0238 0.3002 1.4389
C 3.9706 -0.1317 -2.3961
O 0.2538 -1.6357 -1.6563
H 2.1253 -0.7704 -3.2453

Structure: O=C(/C=C/c1cccs1)OCC(F)(F)F

22
C9H7F3O2S
H 1.1957 0.7650 1.6034
C -0.2238 0.4542 -4.3919
C 0.2989 0.6464 -2.9910
C -0.1614 -0.0768 -0.8301
H 1.3475 0.3577 -2.9599
F -0.1179 -0.8103 -4.7973
O -0.4856 -0.1740 -2.1457
F -1.5029 0.8101 -4.5012
O 0.7240 0.6488 -0.4478
H 0.5582 -0.1985 5.7882
C 0.4488 -0.1869 4.7170
C -0.2932 -0.5868 2.3842
H 0.2077 1.6957 -2.7189
C 1.1765 0.5276 3.8016
H 1.9830 1.1902 4.0741
C -1.0342 -0.9545 -0.0493
F 0.4861 1.2145 -5.2322
C 0.7582 0.3035 2.4705
S -0.7457 -1.1336 3.9640
H -1.8155 -1.8437 1.6155
C -1.0599 -1.1367 1.2881
H -1.7447 -1.5122 -0.6411

Structure: O=C(/C=C\c1cccs1)OCC(F)(F)F